# Reaction enthalpies from bond strengths, calculated (gas phase, 298.15 K, bond dissociation enthalpies in kcal/mol, ±0.6 kcal/mol)

C=CC=C(C(=O)CC(C)=O)c1ccccc1 + C (methane) → C=CC=C(C)C(=O)CC(C)=O + c1ccccc1 (benzene): ΔH 4.9 kcal/mol
  broken: C-C in C=CC=C(C(=O)CC(C)=O)c1ccccc1 115.9, C-H in C (methane) 104.7
  formed: C-C in C=CC=C(C)C(=O)CC(C)=O 103.1, C-H in c1ccccc1 (benzene) 112.6

CC(=O)Oc1cc(Cl)c(C(N)=O)o1 + N (ammonia) → CC(=O)Oc1cc(Cl)c(N)o1 + NC=O (formamide): ΔH 10.6 kcal/mol
  broken: C-C in CC(=O)Oc1cc(Cl)c(C(N)=O)o1 111.1, N-H in N (ammonia) 107.2
  formed: C-N in CC(=O)Oc1cc(Cl)c(N)o1 113.9, C-H in NC=O (formamide) 93.8

CC(=O)CC(=O)N(C)CC1CC1 + O (water) → CC(=O)O (acetic acid) + CC(=O)N(C)CC1CC1: ΔH -8.8 kcal/mol
  broken: C-C in CC(=O)CC(=O)N(C)CC1CC1 80.7, O-H in O (water) 118.6
  formed: C-O in CC(=O)O (acetic acid) 109.3, C-H in CC(=O)N(C)CC1CC1 98.8